Calculated positions (Å), a relaxed molecule. Atoms in the order of the SMILES, hydrogens last

**C=C[C@H]1CC[C@H]([Si](C)(C)C)C1=O**

Angles: C1–C2–C3 125°, C2–C3–C4 118°, C2–C3–C11 113°, C4–C3–C11 103°, C3–C4–C5 104°, C4–C5–C6 105°, C5–C6–Si7 115°, C5–C6–C11 105°, Si7–C6–C11 112°, C6–Si7–C8 108°, C6–Si7–C9 108°, C6–Si7–C10 110°, C8–Si7–C9 110°, C8–Si7–C10 111°, C9–Si7–C10 111°, C3–C11–C6 109°, C3–C11–O12 125°, C6–C11–O12 126°

C6 [C@H]: H21, Si7, C11 anticlockwise seen from C5

30
C=C[C@H]1CC[C@H]([Si](C)(C)C)C1=O
C 0.670 -2.134 3.835
C -0.081 -1.278 3.144
C 0.363 -0.554 1.915
C 1.651 -1.003 1.234
C 1.539 -0.407 -0.175
C 0.051 -0.536 -0.544
Si -0.638 0.853 -1.629
C 0.539 1.098 -3.059
C -0.715 2.406 -0.593
C -2.335 0.392 -2.240
C -0.669 -0.613 0.786
O -1.865 -0.697 0.945
H 1.687 -2.364 3.546
H 0.281 -2.628 4.713
H -1.097 -1.074 3.458
H 0.445 0.519 2.145
H 2.548 -0.684 1.761
H 1.662 -2.094 1.176
H 2.189 -0.904 -0.893
H 1.837 0.645 -0.146
H -0.144 -1.483 -1.059
H 0.628 0.189 -3.657
H 1.537 1.370 -2.714
H 0.186 1.894 -3.717
H -1.083 3.245 -1.185
H 0.265 2.684 -0.203
H -1.392 2.274 0.253
H -2.992 0.182 -1.397
H -2.770 1.202 -2.829
H -2.298 -0.498 -2.869